# Reaction enthalpies from bond strengths, calculated (isolated molecules, 298.15 K, bond dissociation enthalpies in kcal/mol, ±0.5 kcal/mol)

C=Cc1nc(NC(C)=O)cs1 + Cl -> C=Cc1nc(NC(C)=O)c(Cl)s1 + [H][H]
Broken: C-H in C=Cc1nc(NC(C)=O)cs1 119.6, Cl-H in Cl 103.0
Formed: C-Cl in C=Cc1nc(NC(C)=O)c(Cl)s1 94.5, H-H in [H][H] 104.1
ΔH = 222.6 - 198.6 = 24.0 kcal/mol

CC(C)(C)COC(=O)c1cccc(Br)c1 + C -> COC(=O)c1cccc(Br)c1 + CC(C)(C)C
Broken: O-C in CC(C)(C)COC(=O)c1cccc(Br)c1 91.8, C-H in C 104.7
Formed: O-C in COC(=O)c1cccc(Br)c1 88.4, C-H in CC(C)(C)C 102.5
ΔH = 196.5 - 190.9 = 5.6 kcal/mol

CC(C)c1ccc(N(C)C)o1 + O -> CC(C)O + CN(C)c1ccco1
Broken: C-C in CC(C)c1ccc(N(C)C)o1 110.8, O-H in O 118.6
Formed: C-O in CC(C)O 95.4, C-H in CN(C)c1ccco1 120.1
ΔH = 229.4 - 215.5 = 13.9 kcal/mol

CC=CC(=O)C[N+](=O)[O-] + Br -> CC=CBr + O=CC[N+](=O)[O-]
Broken: C-C in CC=CC(=O)C[N+](=O)[O-] 98.9, Br-H in Br 87.2
Formed: C-Br in CC=CBr 81.0, C-H in O=CC[N+](=O)[O-] 90.5
ΔH = 186.1 - 171.5 = 14.6 kcal/mol